Bond dissociation enthalpy by substituent (computed, gas phase, 298.15 K, machine-learned potential, ±0.02 eV):

substituent: molecule; product; bond dissociation enthalpy (eV)
acetamido: CC(=O)Nc1ccc(F)[nH]1; CC(=O)NC1=CC=C(F)[N]1 + [H]; 3.328
methyl: Cc1ccc(F)[nH]1; CC1=CC=C(F)[N]1 + [H]; 3.582
benzyl: Fc1ccc(Cc2ccccc2)[nH]1; FC1=CC=C(Cc2ccccc2)[N]1 + [H]; 3.621
vinyl: C=Cc1ccc(F)[nH]1; C=CC1=CC=C(F)[N]1 + [H]; 3.467
cyclopropyl: Fc1ccc(C2CC2)[nH]1; FC1=CC=C(C2CC2)[N]1 + [H]; 3.440
carboxy: O=C(O)c1ccc(F)[nH]1; O=C(O)C1=CC=C(F)[N]1 + [H]; 3.993
hydroxy: Oc1ccc(F)[nH]1; OC1=CC=C(F)[N]1 + [H]; 3.109
cyano: N#Cc1ccc(F)[nH]1; N#CC1=CC=C(F)[N]1 + [H]; 3.804
dimethylamino: CN(C)c1ccc(F)[nH]1; CN(C)C1=CC=C(F)[N]1 + [H]; 2.957
H: Fc1ccc[nH]1; FC1=CC=C[N]1 + [H]; 3.730
nitro: O=[N+]([O-])c1ccc(F)[nH]1; O=[N+]([O-])C1=CC=C(F)[N]1 + [H]; 3.951
aminomethyl: NCc1ccc(F)[nH]1; NCC1=CC=C(F)[N]1 + [H]; 3.668
ethynyl: C#Cc1ccc(F)[nH]1; C#CC1=CC=C(F)[N]1 + [H]; 3.643
acetyl: CC(=O)c1ccc(F)[nH]1; CC(=O)C1=CC=C(F)[N]1 + [H]; 3.883
amino: Nc1ccc(F)[nH]1; NC1=CC=C(F)[N]1 + [H]; 3.065
chloro: Fc1ccc(Cl)[nH]1; FC1=CC=C(Cl)[N]1 + [H]; 3.513
methylsulfonyl: CS(=O)(=O)c1ccc(F)[nH]1; CS(=O)(=O)C1=CC=C(F)[N]1 + [H]; 3.890
methylthio: CSc1ccc(F)[nH]1; CSC1=CC=C(F)[N]1 + [H]; 3.325
methoxy: COc1ccc(F)[nH]1; COC1=CC=C(F)[N]1 + [H]; 3.139
hydroxymethyl: OCc1ccc(F)[nH]1; OCC1=CC=C(F)[N]1 + [H]; 3.619

hydroxymethyl: NC(CO)NC(=O)c1ccccc1; [NH]C(N)CO + O=[C]c1ccccc1; 4.234
chloro: NC(Cl)NC(=O)c1ccccc1; [NH]C(N)Cl + O=[C]c1ccccc1; 4.085
methoxycarbonyl: COC(=O)C(N)NC(=O)c1ccccc1; COC(=O)C([NH])N + O=[C]c1ccccc1; 4.261
hydroxy: NC(O)NC(=O)c1ccccc1; [NH]C(N)O + O=[C]c1ccccc1; 4.323
fluoro: NC(F)NC(=O)c1ccccc1; [NH]C(N)F + O=[C]c1ccccc1; 4.173
mercapto: NC(S)NC(=O)c1ccccc1; [NH]C(N)S + O=[C]c1ccccc1; 4.160
carboxy: NC(NC(=O)c1ccccc1)C(=O)O; [NH]C(N)C(=O)O + O=[C]c1ccccc1; 4.257
methoxy: COC(N)NC(=O)c1ccccc1; COC([NH])N + O=[C]c1ccccc1; 4.223
amino: NC(N)NC(=O)c1ccccc1; [NH]C(N)N + O=[C]c1ccccc1; 4.256
carbamoyl: NC(=O)C(N)NC(=O)c1ccccc1; [NH]C(N)C(N)=O + O=[C]c1ccccc1; 4.282
formyl: NC(C=O)NC(=O)c1ccccc1; [NH]C(N)C=O + O=[C]c1ccccc1; 4.290
acetoxy: CC(=O)OC(N)NC(=O)c1ccccc1; CC(=O)OC([NH])N + O=[C]c1ccccc1; 4.191
vinyl: C=CC(N)NC(=O)c1ccccc1; C=CC([NH])N + O=[C]c1ccccc1; 4.241
ethyl: CCC(N)NC(=O)c1ccccc1; CCC([NH])N + O=[C]c1ccccc1; 4.213
acetamido: CC(=O)NC(N)NC(=O)c1ccccc1; CC(=O)NC([NH])N + O=[C]c1ccccc1; 4.198
cyano: N#CC(N)NC(=O)c1ccccc1; N#CC([NH])N + O=[C]c1ccccc1; 4.254
isopropyl: CC(C)C(N)NC(=O)c1ccccc1; CC(C)C([NH])N + O=[C]c1ccccc1; 4.223
ethynyl: C#CC(N)NC(=O)c1ccccc1; C#CC([NH])N + O=[C]c1ccccc1; 4.247
aminomethyl: NCC(N)NC(=O)c1ccccc1; [NH]C(N)CN + O=[C]c1ccccc1; 4.268
benzyl: NC(Cc1ccccc1)NC(=O)c1ccccc1; [NH]C(N)Cc1ccccc1 + O=[C]c1ccccc1; 4.236

methoxy: COCN(C)C(=O)CSC; [CH2]OC + C[N]C(=O)CSC; 3.926
mercapto: CSCC(=O)N(C)CS; C[N]C(=O)CSC + [CH2]S; 3.684
hydroxy: CSCC(=O)N(C)CO; C[N]C(=O)CSC + [CH2]O; 4.018
ethynyl: C#CCN(C)C(=O)CSC; C#C[CH2] + C[N]C(=O)CSC; 3.321
hydroxymethyl: CSCC(=O)N(C)CCO; C[N]C(=O)CSC + [CH2]CO; 3.996
benzyl: CSCC(=O)N(C)CCc1ccccc1; C[N]C(=O)CSC + [CH2]Cc1ccccc1; 3.965
acetamido: CSCC(=O)N(C)CNC(C)=O; C[N]C(=O)CSC + [CH2]NC(C)=O; 3.785
chloro: CSCC(=O)N(C)CCl; C[N]C(=O)CSC + [CH2]Cl; 3.901
vinyl: C=CCN(C)C(=O)CSC; [CH2]C=C + C[N]C(=O)CSC; 3.284
cyclopropyl: CSCC(=O)N(C)CC1CC1; C[N]C(=O)CSC + [CH2]C1CC1; 3.790
nitro: CSCC(=O)N(C)C[N+](=O)[O-]; C[N]C(=O)CSC + [CH2][N+](=O)[O-]; 3.967
methylsulfinyl: CSCC(=O)N(C)CS(C)=O; C[N]C(=O)CSC + [CH2]S(C)=O; 3.958
methyl: CCN(C)C(=O)CSC; [CH2]C + C[N]C(=O)CSC; 3.869
acetyl: CSCC(=O)N(C)CC(C)=O; C[N]C(=O)CSC + [CH2]C(C)=O; 3.671
acetoxy: CSCC(=O)N(C)COC(C)=O; C[N]C(=O)CSC + [CH2]OC(C)=O; 3.950
tert-butyl: CSCC(=O)N(C)CC(C)(C)C; C[N]C(=O)CSC + [CH2]C(C)(C)C; 3.927
phenyl: CSCC(=O)N(C)Cc1ccccc1; C[N]C(=O)CSC + [CH2]c1ccccc1; 3.387
aminomethyl: CSCC(=O)N(C)CCN; C[N]C(=O)CSC + [CH2]CN; 3.955
methoxycarbonyl: COC(=O)CN(C)C(=O)CSC; [CH2]C(=O)OC + C[N]C(=O)CSC; 3.729
trifluoromethyl: CSCC(=O)N(C)CC(F)(F)F; C[N]C(=O)CSC + [CH2]C(F)(F)F; 3.915